## Bond lengths and angles, computed (isolated molecules, atoms numbered as in the SMILES, hydrogens last)

### CS(=O)(=O)/C(=C\c1ccccc1)[C@@H]1C[C@](Cl)(S(C)(=O)=O)S1

{"bond": "C1-S2", "length_angstrom": 1.765}
{"bond": "S2=O3", "length_angstrom": 1.438}
{"bond": "S2=O4", "length_angstrom": 1.433}
{"bond": "S2-C5", "length_angstrom": 1.782}
{"bond": "C5=C6", "length_angstrom": 1.337}
{"bond": "C6-C7", "length_angstrom": 1.473}
{"bond": "C7:C8", "length_angstrom": 1.396}
{"bond": "C8:C9", "length_angstrom": 1.391}
{"bond": "C9:C10", "length_angstrom": 1.390}
{"bond": "C10:C11", "length_angstrom": 1.392}
{"bond": "C11:C12", "length_angstrom": 1.388}
{"bond": "C5-C13", "length_angstrom": 1.505}
{"bond": "C13-C14", "length_angstrom": 1.549}
{"bond": "C14-C15", "length_angstrom": 1.538}
{"bond": "C15-Cl16", "length_angstrom": 1.768}
{"bond": "C15-S17", "length_angstrom": 1.821}
{"bond": "S17-C18", "length_angstrom": 1.763}
{"bond": "S17=O19", "length_angstrom": 1.436}
{"bond": "S17=O20", "length_angstrom": 1.430}
{"bond": "C15-S21", "length_angstrom": 1.812}
{"bond": "C12:C7", "length_angstrom": 1.399}
{"bond": "S21-C13", "length_angstrom": 1.838}

{"angle": "C1-S2-O3", "value_degrees": 107.2}
{"angle": "C1-S2-O4", "value_degrees": 108.8}
{"angle": "C1-S2-C5", "value_degrees": 105.3}
{"angle": "O3-S2-O4", "value_degrees": 119.3}
{"angle": "O3-S2-C5", "value_degrees": 105.1}
{"angle": "O4-S2-C5", "value_degrees": 110.3}
{"angle": "S2-C5-C6", "value_degrees": 124.2}
{"angle": "S2-C5-C13", "value_degrees": 111.1}
{"angle": "C6-C5-C13", "value_degrees": 124.6}
{"angle": "C5-C6-C7", "value_degrees": 129.5}
{"angle": "C6-C7-C8", "value_degrees": 123.1}
{"angle": "C6-C7-C12", "value_degrees": 117.4}
{"angle": "C8-C7-C12", "value_degrees": 119.5}
{"angle": "C7-C8-C9", "value_degrees": 119.9}

### O=C(O)[C@@H]1c2cnccc2C[C@H](Cl)N[C@H]1C(F)F

{"bond": "O1=C2", "length_angstrom": 1.203}
{"bond": "C2-O3", "length_angstrom": 1.342}
{"bond": "C2-C4", "length_angstrom": 1.518}
{"bond": "C4-C5", "length_angstrom": 1.517}
{"bond": "C5:C6", "length_angstrom": 1.395}
{"bond": "C6:N7", "length_angstrom": 1.333}
{"bond": "N7:C8", "length_angstrom": 1.334}
{"bond": "C8:C9", "length_angstrom": 1.389}
{"bond": "C9:C10", "length_angstrom": 1.391}
{"bond": "C10-C11", "length_angstrom": 1.501}
{"bond": "C11-C12", "length_angstrom": 1.529}
{"bond": "C12-Cl13", "length_angstrom": 1.814}
{"bond": "C12-N14", "length_angstrom": 1.428}
{"bond": "N14-C15", "length_angstrom": 1.443}
{"bond": "C15-C16", "length_angstrom": 1.512}
{"bond": "C16-F17", "length_angstrom": 1.358}
{"bond": "C16-F18", "length_angstrom": 1.363}
{"bond": "C15-C4", "length_angstrom": 1.550}
{"bond": "C10:C5", "length_angstrom": 1.399}

{"angle": "O1-C2-O3", "value_degrees": 123.2}
{"angle": "O1-C2-C4", "value_degrees": 125.3}
{"angle": "O3-C2-C4", "value_degrees": 111.4}
{"angle": "C2-C4-C5", "value_degrees": 108.2}
{"angle": "C2-C4-C15", "value_degrees": 110.3}
{"angle": "C5-C4-C15", "value_degrees": 115.0}
{"angle": "C4-C5-C6", "value_degrees": 118.7}
{"angle": "C4-C5-C10", "value_degrees": 123.3}
{"angle": "C6-C5-C10", "value_degrees": 118.0}
{"angle": "C5-C6-N7", "value_degrees": 124.7}
{"angle": "C6-N7-C8", "value_degrees": 116.7}
{"angle": "N7-C8-C9", "value_degrees": 123.4}
{"angle": "C8-C9-C10", "value_degrees": 119.7}
{"angle": "C9-C10-C11", "value_degrees": 121.2}